# Geometry, calculated (gas phase, Å, at the energy minimum)

20
C6H10N2O2
N 2.510 0.054 1.303
O 0.879 0.881 -1.303
C -1.104 -0.894 1.654
H 0.062 0.952 1.282
H -0.573 0.959 -3.621
H -1.003 -1.791 2.246
N -1.059 -0.169 -0.779
H -2.014 -0.329 1.784
H -0.833 2.397 -2.644
H -2.081 1.135 -2.704
H -1.999 -0.368 -1.068
O 1.603 -1.543 2.651
H 2.323 0.539 0.438
C 0.145 -0.118 1.399
C 1.472 -0.621 1.869
C -0.300 0.667 -1.540
C -1.010 1.326 -2.695
H 3.425 -0.340 1.437
H 0.039 -1.821 0.004
C -0.481 -0.916 0.290
SMILES: CC(=O)N[C@@H]1C[C@H]1C(N)=O